**Calculated conformers (isolated molecules, atoms numbered as in the SMILES, hydrogens last, ±0.1 kcal/mol)**

CCOc1cc(F)c(C#CC=O)cn1

conformer: shape | energy above the lowest (kcal/mol)
- 1: C1-C2-O3-C4 180°; C2-O3-C4-C5 -180° | 0.00
- 2: C1-C2-O3-C4 -82°; C2-O3-C4-C5 179° | 0.37
- 3: C1-C2-O3-C4 -81°; C2-O3-C4-C5 177° | 0.77

CCOc1cc(F)cc(C(=O)C[P@](C)CSC)c1COC

- 1: C1-C2-O3-C4 -180°; C2-O3-C4-C5 0°; C8-C9-C10-O11 -140°; C9-C10-C12-P13 92°; C10-C12-P13-C14 44° | 0.00
- 2: C1-C2-O3-C4 -179°; C2-O3-C4-C5 -1°; C8-C9-C10-O11 -128°; C9-C10-C12-P13 89°; C10-C12-P13-C14 -78° | 1.30
- 3: C1-C2-O3-C4 -71°; C2-O3-C4-C5 -17°; C8-C9-C10-O11 -137°; C9-C10-C12-P13 86°; C10-C12-P13-C14 45° | 2.16
- 4: C1-C2-O3-C4 -173°; C2-O3-C4-C5 -102°; C8-C9-C10-O11 -52°; C9-C10-C12-P13 -83°; C10-C12-P13-C14 -179° | 3.14
- 5: C1-C2-O3-C4 179°; C2-O3-C4-C5 3°; C8-C9-C10-O11 -129°; C9-C10-C12-P13 78°; C10-C12-P13-C14 -87° | 4.37

CCOc1cc(F)ccc1C#N

- 1: C1-C2-O3-C4 -179°; C2-O3-C4-C5 -1° | 0.00
- 2: C1-C2-O3-C4 -80°; C2-O3-C4-C5 -1° | 1.20
- 3: C1-C2-O3-C4 176°; C2-O3-C4-C5 72° | 3.16

CCOc1cc(F)n[nH]1

- 1: C1-C2-O3-C4 -180°; C2-O3-C4-C5 -1° | 0.00
- 2: C1-C2-O3-C4 -79°; C2-O3-C4-C5 -4° | 0.77
- 3: C1-C2-O3-C4 -180°; C2-O3-C4-C5 -179° | 2.82
- 4: C1-C2-O3-C4 -72°; C2-O3-C4-C5 164° | 3.88